## Bonds broken and formed (calculated, isolated molecules, 298.15 K, bond dissociation enthalpies in kJ/mol, machine-learned potential, ±1.9 kJ/mol)

CC(=O)C(O)CCl + N -> NCCl + CC(=O)CO; broken C-C in CC(=O)C(O)CCl 292.5, N-H in N 448.6; formed C-N in NCCl 372.5, C-H in CC(=O)CO 338.4; ΔH 741.1 - 710.9 = 30.2 kJ/mol